Calculated positions (Å), relaxed molecules. Atoms in the order of the SMILES, hydrogens last

# C=C(C)C[C@@H](CO)C1CC1

26
C=C(C)C[C@@H](CO)C1CC1
C -2.30 1.48 -0.69
C -1.14 1.55 -0.04
C -0.14 2.64 -0.31
C -0.78 0.56 1.04
C 0.42 -0.34 0.71
C 0.78 -1.14 1.96
O 1.93 -1.94 1.81
C 0.12 -1.26 -0.44
C 0.31 -0.80 -1.86
C 1.24 -1.83 -1.29
H -2.55 2.20 -1.46
H -3.02 0.70 -0.48
H 0.07 3.20 0.61
H 0.81 2.23 -0.65
H -0.50 3.33 -1.06
H -0.56 1.11 1.96
H -1.65 -0.08 1.25
H 1.28 0.28 0.45
H -0.08 -1.75 2.26
H 1.00 -0.45 2.78
H 1.80 -2.47 1.02
H -0.72 -1.92 -0.28
H 0.70 0.20 -2.00
H -0.42 -1.11 -2.59
H 1.14 -2.85 -1.64
H 2.25 -1.52 -1.06

Bonds of each atom but hydrogen, with their lengths:
C1: C2 1.33, H11 1.08, H12 1.08
C2: C1 1.33, C3 1.50, C4 1.51
C3: C2 1.50, H13 1.10, H14 1.09, H15 1.08
C4: C2 1.51, C5 1.54, H16 1.09, H17 1.10
C5: C4 1.54, C6 1.53, C8 1.50, H18 1.09
C6: C5 1.53, O7 1.41, H19 1.10, H20 1.09
O7: C6 1.41, H21 0.96
C8: C5 1.50, C9 1.50, C10 1.52, H22 1.08
C9: C8 1.50, C10 1.50, H23 1.08, H24 1.08
C10: C8 1.52, C9 1.50, H25 1.08, H26 1.08

Double bond: C1=C2

C5 [C@@H]: H18, C6, C8 clockwise seen from C4

# C=C[C@@H](C#N)O/C=C/OC

19
C=C[C@@H](C#N)O/C=C/OC
C 0.05 -3.67 0.66
C 0.80 -2.57 0.73
C 0.20 -1.19 0.73
C 0.49 -0.50 2.01
N 0.71 0.05 3.00
O 0.77 -0.47 -0.35
C 0.25 0.81 -0.48
C -0.29 1.16 -1.65
O -0.75 2.37 -2.00
C -0.69 3.36 -0.99
H -1.03 -3.61 0.60
H 0.50 -4.65 0.67
H 1.88 -2.61 0.79
H -0.88 -1.25 0.62
H 0.38 1.47 0.37
H -0.37 0.44 -2.46
H -1.10 4.27 -1.42
H 0.34 3.53 -0.69
H -1.28 3.06 -0.12

Bonds of each atom but hydrogen, with their lengths:
C1: C2 1.33, H11 1.08, H12 1.08
C2: C1 1.33, C3 1.50, H13 1.08
C3: C2 1.50, C4 1.48, O6 1.42, H14 1.09
C4: C3 1.48, N5 1.15
N5: C4 1.15
O6: C3 1.42, C7 1.39
C7: O6 1.39, C8 1.34, H15 1.08
C8: C7 1.34, O9 1.34, H16 1.09
O9: C8 1.34, C10 1.42
C10: O9 1.42, H17 1.09, H18 1.09, H19 1.09

Double bonds: C1=C2, C7=C8
Triple bond: C4#N5

C3 [C@@H]: H14, C4, O6 clockwise seen from C2
C7=C8 E: O6 and O9 on opposite sides

# FC(F)[C@@H]1N[C@H]1c1ccco1

18
FC(F)[C@@H]1N[C@H]1c1ccco1
F 1.06 1.50 -2.88
C 1.84 1.46 -1.77
F 2.38 2.70 -1.62
C 1.02 1.11 -0.57
N 1.77 0.45 0.50
C 0.77 -0.32 -0.26
C -0.49 -0.71 0.38
C -1.25 -1.83 0.31
C -2.36 -1.61 1.18
C -2.19 -0.38 1.72
O -1.05 0.19 1.24
H 2.66 0.75 -1.93
H 0.26 1.83 -0.31
H 1.38 0.72 1.39
H 1.19 -1.07 -0.91
H -1.04 -2.70 -0.29
H -3.18 -2.29 1.38
H -2.75 0.21 2.42

Bonds of each atom but hydrogen, with their lengths:
F1: C2 1.36
C2: F1 1.36, F3 1.36, C4 1.49, H12 1.10
F3: C2 1.36
C4: C2 1.49, N5 1.46, C6 1.48, H13 1.08
N5: C4 1.46, C6 1.47, H14 1.01
C6: C4 1.48, N5 1.47, C7 1.47, H15 1.08
C7: C6 1.47, C8 1.36, O11 1.36
C8: C7 1.36, C9 1.43, H16 1.08
C9: C8 1.43, C10 1.35, H17 1.08
C10: C9 1.35, O11 1.36, H18 1.07
O11: C7 1.36, C10 1.36

Aromatic bonds: C7:C8, C7:O11, C8:C9, C9:C10, C10:O11